## Computed conformers of O=CC[C@@H](COC(F)(F)F)c1ccc(Cl)cc1 (isolated molecules, atoms numbered as in the SMILES, hydrogens last, machine-learned potential, ±0.004 eV)

conformer: shape | energy above the lowest (eV)
1: O1-C2-C3-C4 3°; C2-C3-C4-C5 70°; C3-C4-C5-O6 59°; C4-C5-O6-C7 176°; C5-O6-C7-F8 179° | 0.000
2: O1-C2-C3-C4 -8°; C2-C3-C4-C5 165°; C3-C4-C5-O6 -62°; C4-C5-O6-C7 177°; C5-O6-C7-F8 60° | 0.005
3: O1-C2-C3-C4 -12°; C2-C3-C4-C5 161°; C3-C4-C5-O6 56°; C4-C5-O6-C7 178°; C5-O6-C7-F8 -180° | 0.023
4: O1-C2-C3-C4 2°; C2-C3-C4-C5 72°; C3-C4-C5-O6 -175°; C4-C5-O6-C7 -174°; C5-O6-C7-F8 -59° | 0.043
5: O1-C2-C3-C4 132°; C2-C3-C4-C5 178°; C3-C4-C5-O6 -61°; C4-C5-O6-C7 178°; C5-O6-C7-F8 179° | 0.059